# Conformers, computed (isolated molecules, atoms numbered as in the SMILES, hydrogens last, from a machine-learned potential, ±0.1 kcal/mol)

## C1CC[C@H]2CCCSC[C@H]2NC1

conformer,shape,relative energy (kcal/mol)
1,differs in other angles,0.00
2,differs in other angles,0.21
3,differs in other angles,0.94
4,differs in other angles,2.13
5,differs in other angles,2.35

## C1CC[C@H]2CCCSC[C@@H]2NC1

conformer,shape,relative energy (kcal/mol)
1,differs in other angles,0.00
2,differs in other angles,1.93
3,differs in other angles,2.54
4,differs in other angles,2.83
5,differs in other angles,3.31

## C1CC[C@H]2CCCSCC[C@@]23CCC[C@H]3OC1

conformer,shape,relative energy (kcal/mol)
1,differs in other angles,0.00
2,differs in other angles,2.65
3,differs in other angles,2.84
4,differs in other angles,4.56

## C1CC[C@H]2CCCSCC[C@@]23CCC[C@@H]3OC1

conformer,shape,relative energy (kcal/mol)
1,differs in other angles,0.00
2,differs in other angles,0.87
3,differs in other angles,0.87
4,differs in other angles,7.35

## C1CC[C@H]2CCCSCC[C@@H]2OC1

conformer,shape,relative energy (kcal/mol)
1,differs in other angles,0.00
2,differs in other angles,1.67
3,differs in other angles,2.08
4,differs in other angles,4.26
5,differs in other angles,5.17

## C1CC[C@H]2CCNC23NCC[C@@H]3CC1

conformer,shape,relative energy (kcal/mol)
1,differs in other angles,0.00
2,differs in other angles,0.29
3,differs in other angles,1.67
4,differs in other angles,1.97
5,differs in other angles,3.11